Relaxed molecules, calculated positions (Å). Atoms in the order of the SMILES, hydrogens last

## c1ccc(Cc2cc(-c3ccco3)no2)cc1

Bonds of each atom but hydrogen, with their lengths:
C1: C2 1.391, C17 1.390, H18 1.080
C2: C1 1.391, C3 1.390, H19 1.082
C3: C2 1.390, C4 1.394, H20 1.083
C4: C3 1.394, C5 1.505, C16 1.392
C5: C4 1.505, C6 1.491, H21 1.091, H22 1.091
C6: C5 1.491, C7 1.354, O15 1.346
C7: C6 1.354, C8 1.424, H23 1.075
C8: C7 1.424, C9 1.447, N14 1.314
C9: C8 1.447, C10 1.359, O13 1.363
C10: C9 1.359, C11 1.429, H24 1.075
C11: C10 1.429, C12 1.356, H25 1.075
C12: C11 1.356, O13 1.358, H26 1.073
O13: C9 1.363, C12 1.358
N14: C8 1.314, O15 1.392
O15: C6 1.346, N14 1.392
C16: C4 1.392, C17 1.391, H27 1.083
C17: C1 1.390, C16 1.391, H28 1.081

Aromatic bonds: C1:C2, C1:C17, C2:C3, C3:C4, C4:C16, C6:C7, C6:O15, C7:C8, C8:N14, C9:C10, C9:O13, C10:C11, C11:C12, C12:O13, N14:O15, C16:C17

atom x y z
C1 -0.748 4.169 -0.189
C2 -1.884 3.370 -0.106
C3 -1.934 2.158 -0.784
C4 -0.852 1.731 -1.552
C5 -0.897 0.400 -2.254
C6 -0.403 -0.701 -1.378
C7 0.075 -0.742 -0.112
C8 0.363 -2.122 0.089
C9 0.910 -2.752 1.271
C10 1.262 -4.031 1.568
C11 1.749 -4.005 2.911
C12 1.653 -2.716 3.322
O13 1.143 -1.934 2.336
N14 0.076 -2.842 -0.972
O15 -0.412 -1.937 -1.910
C16 0.281 2.536 -1.630
C17 0.335 3.750 -0.953
H18 -0.709 5.112 0.336
H19 -2.731 3.692 0.485
H20 -2.819 1.538 -0.719
H21 -0.291 0.424 -3.161
H22 -1.918 0.167 -2.561
H23 0.207 0.072 0.577
H24 1.182 -4.872 0.903
H25 2.120 -4.831 3.490
H26 1.894 -2.215 4.240
H27 1.127 2.212 -2.224
H28 1.220 4.367 -1.024

## O=C(O)c1nccc(CCO)n1

Bonds of each atom but hydrogen, with their lengths:
O1: C2 1.195
C2: O1 1.195, O3 1.336, C4 1.516
O3: C2 1.336, H13 0.971
C4: C2 1.516, N5 1.329, N12 1.328
N5: C4 1.329, C6 1.337
C6: N5 1.337, C7 1.381, H14 1.082
C7: C6 1.381, C8 1.397, H15 1.080
C8: C7 1.397, C9 1.500, N12 1.336
C9: C8 1.500, C10 1.523, H16 1.093, H17 1.093
C10: C9 1.523, O11 1.409, H18 1.088, H19 1.094
O11: C10 1.409, H20 0.964
N12: C4 1.328, C8 1.336

Double bond: O1=C2
Aromatic bonds: C4:N5, C4:N12, N5:C6, C6:C7, C7:C8, C8:N12

atom x y z
O1 -3.234 0.392 -0.434
C2 -2.614 -0.405 -1.074
O3 -3.165 -1.206 -1.991
C4 -1.118 -0.603 -0.928
N5 -0.574 -1.518 -1.724
C6 0.747 -1.684 -1.605
C7 1.496 -0.945 -0.710
C8 0.827 -0.012 0.086
C9 1.548 0.839 1.089
C10 0.637 1.429 2.158
O11 -0.225 2.420 1.648
N12 -0.494 0.153 -0.032
H13 -2.447 -1.745 -2.360
H14 1.203 -2.428 -2.244
H15 2.563 -1.089 -0.622
H16 2.038 1.659 0.558
H17 2.338 0.243 1.553
H18 1.251 1.910 2.917
H19 0.071 0.627 2.642
H20 -0.849 1.964 1.072

## CN(/C=C\C#N)CF

Bonds of each atom but hydrogen, with their lengths:
C1: N2 1.455, H9 1.086, H10 1.090, H11 1.086
N2: C1 1.455, C3 1.367, C7 1.412
C3: N2 1.367, C4 1.350, H12 1.082
C4: C3 1.350, C5 1.422, H13 1.079
C5: C4 1.422, N6 1.160
N6: C5 1.160
C7: N2 1.412, F8 1.396, H14 1.086, H15 1.087
F8: C7 1.396

Double bond: C3=C4
Triple bond: C5#N6

atom x y z
C1 0.033 0.954 0.979
N2 -0.586 0.173 -0.081
C3 0.165 -0.620 -0.903
C4 1.505 -0.725 -1.027
C5 2.500 -0.036 -0.280
N6 3.352 0.502 0.294
C7 -1.953 -0.148 0.063
F8 -2.152 -1.137 1.028
H9 0.776 1.629 0.564
H10 0.513 0.315 1.720
H11 -0.741 1.540 1.466
H12 -0.431 -1.237 -1.563
H13 1.876 -1.399 -1.783
H14 -2.509 0.723 0.396
H15 -2.348 -0.534 -0.873